## Tautomeric equilibria (calculated, gas phase, 298.15 K, ±0.4 kcal/mol)

tautomer A,tautomer B,ΔH (A to B) (kcal/mol),ΔG (A to B) (kcal/mol)
C=CC(=O)C1CO1,C=CC(O)=C1CO1,18.2,18.1
C=CCC(=O)C1CO1,CC=CC(O)=C1CO1,15.1,14.7
C=CCC(=O)C1CO1,CC=CC(=O)C1CO1,-4.6,-4.8
C=CCC(=O)C1CO1,C=CCC(O)=C1CO1,20.8,20.3
C=CCC(=O)C1CO1,C=CC=C(O)C1CO1,2.5,3.1
CC(=O)NC(=O)C1CO1,C=C(O)N=C(O)C1CO1,33.0,33.1
CC(=O)NC(=O)C1CO1,CC(=O)NC(O)=C1CO1,32.0,31.1
CC(=O)NC(=O)C1CO1,C=C(O)NC(O)=C1CO1,58.3,57.7
CC(=O)NC(=O)C1CO1,CC(=O)N=C(O)C1CO1,10.6,10.8
CC(=O)OC(=O)C1CO1,C=C(O)OC(O)=C1CO1,55.3,55.6
CC(=O)OC(=O)C1CO1,CC(=O)OC(O)=C1CO1,29.3,29.2
CC(=O)OC(=O)C1CO1,C=C(O)OC(=O)C1CO1,18.8,19.7
CC(C)C(=O)C1CO1,CC(C)=C(O)C1CO1,7.6,7.5
CC(C)C(=O)C1CO1,CC(C)C(O)=C1CO1,21.0,20.7
CCC(=O)C1CO1,CC=C(O)C1CO1,7.8,8.1
CCC(=O)C1CO1,CCC(O)=C1CO1,23.5,23.1
CN(C)C(=O)C1CO1,CN(C)C(O)=C1CO1,35.6,36.4
CS(=O)(=O)C(=O)C1CO1,CS(=O)(=O)C(O)=C1CO1,13.9,14.4